## Reaction thermochemistry (calculated, isolated molecules, 298.15 K, ±3 kJ/mol)

reaction: reaction enthalpy (kJ/mol)
CC(=O)CC(F)CCl + water, O ⇌ CC(=O)CC(F)CO + hydrogen chloride, Cl: 18.4
CC(=O)CC(F)CCl + water, O ⇌ CC(O)(O)CC(F)CCl: -24.9
CC(=O)CC(F)CCl + methylamine, CN ⇌ CN=C(C)CC(F)CCl + water, O: -3.5
CC(=O)CC(F)CCl + methanol, CO ⇌ COC(C)(O)CC(F)CCl: -38.7
CC(=O)CC(F)CCl ⇌ C=C(F)CC(C)=O + hydrogen chloride, Cl: 59.0
CC(=O)CC(F)CCl + chlorine, ClCl ⇌ CC(=O)CC(F)C(Cl)Cl + hydrogen chloride, Cl: -105.3
CC(=O)CC(F)CCl + chlorine, ClCl ⇌ CC(=O)C(Cl)C(F)CCl + hydrogen chloride, Cl: -107.6
CC(=O)CC(F)CCl + methane, C ⇌ acetaldehyde, CC=O + CCC(F)CCl: 39.0
CC(=O)NC(F)CB(O)O + chlorine, ClCl ⇌ O=C(CCl)NC(F)CB(O)O + hydrogen chloride, Cl: -101.0
CC(=O)NC(F)CB(O)O + water, O ⇌ acetic acid, CC(=O)O + NC(F)CB(O)O: 2.7
CC(=O)NC(F)CB(O)O + methane, C ⇌ ethane, CC + O=CNC(F)CB(O)O: 46.3